## Effects of one substituent, calculated (isolated molecules, 298.15 K, ±2 kJ/mol)

### Bond dissociation enthalpy

substituent: molecule | product | bond dissociation enthalpy (kJ/mol)
- azido: [N-]=[N+]=Nc1cccc(CC=O)c1 | [N-]=[N+]=Nc1cc[c]c(CC=O)c1 + [H] | 476
- tert-butyl: CC(C)(C)c1cccc(CC=O)c1 | CC(C)(C)c1cc[c]c(CC=O)c1 + [H] | 473
- chloromethyl: O=CCc1cccc(CCl)c1 | O=CCc1[c]ccc(CCl)c1 + [H] | 473
- ethynyl: C#Cc1cccc(CC=O)c1 | C#Cc1cc[c]c(CC=O)c1 + [H] | 474
- oxiranyl: O=CCc1cccc(C2CO2)c1 | O=CCc1[c]ccc(C2CO2)c1 + [H] | 475
- peroxycarboxy: O=CCc1cccc(C(=O)OO)c1 | O=CCc1[c]ccc(C(=O)OO)c1 + [H] | 474
- H: O=CCc1ccccc1 | O=CCc1[c]cccc1 + [H] | 471
- methylsulfinyl: CS(=O)c1cccc(CC=O)c1 | CS(=O)c1cc[c]c(CC=O)c1 + [H] | 473
- amino: Nc1cccc(CC=O)c1 | Nc1cc[c]c(CC=O)c1 + [H] | 476

substituent: molecule | product | bond dissociation enthalpy (kJ/mol)
- ethynyl: C#CCN(C=O)CO | C#CC[N]CO + [CH]=O | 399
- H: CN(C=O)CO | C[N]CO + [CH]=O | 396
- trifluoromethoxy: O=CN(CO)COC(F)(F)F | [CH]=O + OC[N]COC(F)(F)F | 403
- 2-furyl: O=CN(CO)Cc1ccco1 | [CH]=O + OC[N]Cc1ccco1 | 401
- methylsulfonyl: CS(=O)(=O)CN(C=O)CO | CS(=O)(=O)C[N]CO + [CH]=O | 401
- trifluoromethyl: O=CN(CO)CC(F)(F)F | [CH]=O + OC[N]CC(F)(F)F | 396
- difluoromethyl: O=CN(CO)CC(F)F | [CH]=O + OC[N]CC(F)F | 398
- methoxymethyl: COCCN(C=O)CO | COCC[N]CO + [CH]=O | 407

### Deprotonation enthalpy

substituent: molecule | product | deprotonation enthalpy (kJ/mol)
- benzyl: NNC(=S)NCc1ccccc1 | NNC(=S)[N-]Cc1ccccc1 | 1421
- H: NNC(N)=S | [NH-]C(=S)NN | 1439
- ethynyl: C#CNC(=S)NN | C#C[N-]C(=S)NN | 1388
- methoxycarbonyl: COC(=O)NC(=S)NN | COC(=O)[N-]C(=S)NN | 1414
- trifluoromethyl: NNC(=S)NC(F)(F)F | NNC(=S)[N-]C(F)(F)F | 1367
- dimethylamino: CN(C)NC(=S)NN | CN(C)[N-]C(=S)NN | 1444
- trimethylsilyl: C[Si](C)(C)NC(=S)NN | C[Si](C)(C)[N-]C(=S)NN | 1431
- methylthio: CSNC(=S)NN | CS[N-]C(=S)NN | 1427